Vibrations, computed (isolated molecules, harmonic):

OCC[C@H]1SC[C@H]2C[C@H](B(O)O)CC[C@H]2[C@@H]1C(F)(F)F, C12H20BF3O3S

Frequencies (harmonic, cm-1): 19, 31, 41, 49, 60, 71, 106, 123, 147, 165, 180, 203, 213, 248, 264, 290, 303, 306, 309, 355, 365, 387, 411, 437, 441, 499, 510, 527, 536, 543, 577, 579, 586, 648, 659, 681, 745, 779, 788, 834, 851, 870, 888, 892, 919, 934, 945, 986, 1014, 1022, 1033, 1036, 1054, 1074, 1087, 1097, 1112, 1120, 1125, 1135, 1144, 1161, 1172, 1186, 1208, 1226, 1243, 1252, 1264, 1273, 1287, 1290, 1311, 1322, 1343, 1348, 1360, 1370, 1373, 1378, 1387, 1390, 1401, 1411, 1412, 1420, 1429, 1434, 1480, 1486, 1490, 1500, 1512, 1516, 2987, 2998, 3011, 3016, 3027, 3028, 3044, 3044, 3049, 3052, 3061, 3081, 3086, 3089, 3100, 3112, 3123, 3837, 3855, 3882
Zero-point energy: 206.5 kcal/mol
Entropy at 298.15 K (vibrations below 60 cm^-1 counted as 60): 611.3 J/(mol K)
Rotational constants (GHz): 0.511, 0.175, 0.145

OCC[C@H]1SCN[C@H]1C(F)(F)F, C6H10F3NOS

Frequencies (harmonic, cm-1): 64, 90, 110, 143, 171, 194, 229, 271, 301, 313, 369, 382, 403, 497, 523, 549, 574, 652, 686, 728, 738, 795, 869, 915, 931, 973, 998, 1032, 1082, 1101, 1127, 1142, 1151, 1182, 1210, 1228, 1253, 1290, 1299, 1308, 1339, 1369, 1393, 1401, 1432, 1436, 1482, 1508, 1513, 1558, 3028, 3041, 3052, 3072, 3082, 3085, 3122, 3152, 3449, 3843
Zero-point energy: 107.5 kcal/mol
Entropy at 298.15 K (vibrations below 60 cm^-1 counted as 60): 442.8 J/(mol K)
Rotational constants (GHz): 1.112, 0.691, 0.589

OCC[C@H]1SCN[C@@H]1C(F)(F)F, C6H10F3NOS

Frequencies (harmonic, cm-1): 54, 73, 81, 153, 179, 186, 224, 280, 287, 319, 392, 415, 502, 531, 550, 580, 624, 688, 713, 734, 750, 832, 853, 904, 936, 965, 985, 1036, 1043, 1089, 1113, 1158, 1182, 1190, 1201, 1218, 1252, 1266, 1277, 1315, 1343, 1355, 1395, 1411, 1421, 1462, 1464, 1479, 1509, 1530, 3027, 3035, 3048, 3076, 3081, 3086, 3101, 3116, 3526, 3671
Zero-point energy: 107.6 kcal/mol
Entropy at 298.15 K (vibrations below 60 cm^-1 counted as 60): 443.7 J/(mol K)
Rotational constants (GHz): 1.183, 0.634, 0.566

OCC[C@H]1c2ccccc2S[C@H]1/C=N\c1ncsn1, C13H13N3OS2

Frequencies (harmonic, cm-1): 27, 38, 56, 82, 97, 121, 125, 140, 178, 202, 215, 242, 264, 322, 371, 402, 436, 466, 487, 501, 507, 523, 544, 561, 600, 632, 647, 704, 712, 735, 758, 770, 786, 807, 851, 855, 872, 879, 895, 924, 956, 965, 984, 991, 995, 1042, 1048, 1078, 1107, 1121, 1137, 1157, 1175, 1185, 1209, 1243, 1245, 1265, 1285, 1297, 1305, 1324, 1341, 1362, 1379, 1386, 1409, 1438, 1450, 1480, 1492, 1502, 1516, 1529, 1622, 1637, 1707, 3026, 3036, 3039, 3070, 3091, 3116, 3145, 3182, 3189, 3199, 3209, 3231, 3723
Zero-point energy: 154.3 kcal/mol
Entropy at 298.15 K (vibrations below 60 cm^-1 counted as 60): 545.5 J/(mol K)
Rotational constants (GHz): 0.681, 0.192, 0.162

OCC[C@H]1c2ccccc2S[C@@H]1/C=N/c1ncsn1, C13H13N3OS2

Frequencies (harmonic, cm-1): 29, 40, 56, 80, 102, 110, 129, 148, 183, 208, 238, 256, 277, 313, 364, 400, 427, 439, 475, 490, 497, 516, 522, 543, 586, 634, 648, 710, 720, 735, 757, 780, 806, 812, 851, 854, 874, 879, 899, 928, 954, 971, 994, 997, 1015, 1048, 1079, 1090, 1108, 1126, 1149, 1154, 1174, 1193, 1212, 1238, 1256, 1266, 1269, 1298, 1307, 1325, 1330, 1362, 1370, 1380, 1392, 1433, 1460, 1480, 1483, 1501, 1533, 1538, 1622, 1637, 1708, 3019, 3022, 3036, 3061, 3070, 3078, 3088, 3181, 3188, 3198, 3209, 3235, 3698
Zero-point energy: 154.2 kcal/mol
Entropy at 298.15 K (vibrations below 60 cm^-1 counted as 60): 545.7 J/(mol K)
Rotational constants (GHz): 0.845, 0.151, 0.132

OCC[C@H]1c2cn[nH]c2[C@H]2SCC[C@@H]12, C10H14N2OS

Frequencies (harmonic, cm-1): 60, 78, 104, 123, 127, 195, 215, 229, 263, 301, 332, 389, 464, 476, 491, 518, 567, 631, 644, 679, 706, 754, 782, 812, 864, 873, 879, 887, 927, 962, 980, 999, 1021, 1045, 1092, 1096, 1111, 1116, 1123, 1154, 1180, 1206, 1224, 1235, 1248, 1256, 1284, 1295, 1312, 1318, 1327, 1328, 1352, 1377, 1392, 1416, 1453, 1461, 1480, 1490, 1501, 1527, 1557, 1606, 2992, 3003, 3038, 3044, 3050, 3061, 3064, 3092, 3095, 3118, 3128, 3246, 3683, 3854
Zero-point energy: 147.8 kcal/mol
Entropy at 298.15 K (vibrations below 60 cm^-1 counted as 60): 462.7 J/(mol K)
Rotational constants (GHz): 0.783, 0.584, 0.363